**Calculated interaction energies (gas phase, molecules kept rigid in the shapes that they have in contact, zero with the same shapes far apart, ±0.004 eV)**

CC(C)/C=C/P and CC=O, P···C

distance (Å): interaction energy (eV)
3.41: -0.122
3.61: -0.160
3.81: -0.169
4.01: -0.164
4.21: -0.151
4.51: -0.127
4.81: -0.104
5.31: -0.073
5.81: -0.050
6.81: -0.024
7.81: -0.012
9.81: -0.004

F and OC=O, H···O

1.27: -0.049
1.47: -0.437
1.67: -0.517
1.87: -0.477
2.07: -0.397
2.37: -0.276
2.67: -0.181
3.17: -0.084
3.67: -0.038
4.67: -0.007
5.67: -0.001
7.67: 0.001

ClCCSCBr and CC#N, Br···C

3.36: -0.181
3.56: -0.240
3.76: -0.255
3.96: -0.246
4.16: -0.227
4.46: -0.194
4.76: -0.162
5.26: -0.117
5.76: -0.085
6.76: -0.046
7.76: -0.026
9.76: -0.011

C=C(C)[C@@H]1C=N1 and O=c1cc[nH]c(=O)[nH]1, N···H

1.56: -0.212
1.76: -0.420
1.96: -0.466
2.16: -0.441
2.36: -0.391
2.66: -0.309
2.96: -0.238
3.46: -0.155
3.96: -0.103
4.96: -0.051
5.96: -0.029
7.96: -0.013

C=CCCBr and O=c1cccc[nH]1, Br···H

2.14: -0.185
2.34: -0.349
2.54: -0.386
2.74: -0.366
2.94: -0.324
3.24: -0.255
3.54: -0.196
4.04: -0.126
4.54: -0.083
5.54: -0.040
6.54: -0.022
8.54: -0.009

C=C(C)C=O and COC=O, C···O

2.64: -0.084
2.84: -0.154
3.04: -0.171
3.24: -0.162
3.44: -0.145
3.74: -0.115
4.04: -0.089
4.54: -0.059
5.04: -0.040
6.04: -0.021
7.04: -0.013
9.04: -0.006